**Conformers (computed, isolated molecules, atoms numbered as in the SMILES, hydrogens last, ±0.004 eV)**

CCC(C)(C)N:

conformer: shape | ΔE (eV)
1: C1-C2-C3-C4 -60°; C2-C3-N6-H18 -62° | 0.000
2: C1-C2-C3-C4 -62°; C2-C3-N6-H18 59° | 0.008

C=C(C)/C=C\C=C/c1ccc(OC)cc1:

1: C1-C2-C4-C5 -41°; C4-C5-C6-C7 170°; C6-C7-C8-C9 -36°; C10-C11-O12-C13 2° | 0.000
2: C1-C2-C4-C5 -179°; C4-C5-C6-C7 171°; C6-C7-C8-C9 -38°; C10-C11-O12-C13 2° | 0.006
3: C1-C2-C4-C5 -179°; C4-C5-C6-C7 -168°; C6-C7-C8-C9 -147°; C10-C11-O12-C13 -1° | 0.008
4: C1-C2-C4-C5 -50°; C4-C5-C6-C7 180°; C6-C7-C8-C9 -138°; C10-C11-O12-C13 1° | 0.055